Geometry and vibrations (calculated, isolated molecules, Å, at the energy minimum):

**NC(=O)C[C@@H](N)c1ccc(F)cc1, C9H11FN2O**

24
C9H11FN2O
C 2.8860 0.8131 -1.0864
H -0.0228 -1.7138 -1.4153
C 2.7522 0.0224 -2.2115
C -2.4255 0.5694 1.6086
C 0.8856 -0.2183 -0.1826
H -1.0774 1.5419 0.2812
H 2.0362 1.2869 0.8206
N -3.5856 1.1833 1.2611
C 0.7872 -1.0028 -1.3324
H 0.2384 -2.2654 1.2957
N -0.5738 -1.6930 1.1025
H -1.8217 0.0938 -0.3924
H -3.7601 1.4799 0.3209
H -1.1662 -1.7299 1.9235
C 1.9428 0.6818 -0.0720
H 0.2600 0.1387 1.8148
C -0.1578 -0.3060 0.9050
F 3.6587 0.1378 -3.1979
H -4.3285 1.2167 1.9340
C -1.3796 0.5177 0.5120
O -2.2423 0.1208 2.7261
H 3.7119 1.5043 -1.0102
C 1.7213 -0.8886 -2.3554
H 1.6608 -1.4906 -3.2499

Frequencies (harmonic, cm-1): 27, 46, 62, 77, 162, 176, 210, 222, 301, 358, 369, 405, 424, 431, 494, 508, 552, 561, 619, 638, 647, 735, 775, 834, 848, 852, 886, 892, 958, 962, 988, 1034, 1048, 1090, 1111, 1130, 1173, 1198, 1221, 1261, 1262, 1269, 1318, 1334, 1381, 1393, 1433, 1450, 1455, 1551, 1629, 1643, 1654, 1660, 1761, 3003, 3040, 3089, 3177, 3197, 3215, 3215, 3494, 3579, 3611, 3752
Zero-point energy: 507 kJ/mol
Entropy at 298.15 K (vibrations below 60 cm^-1 counted as 60): 466.5 J/(mol K)
Rotational constants (GHz): 2.224, 0.331, 0.326

**N[C@@H](Br)CCO, C3H8BrNO**

14
C3H8BrNO
C 1.2929 0.5867 -0.6441
H -1.8745 -0.5136 -0.6124
C -0.5311 -0.2575 0.8746
N -1.5886 0.2011 0.0449
C 0.7095 -0.6180 0.0873
H 1.4654 1.4006 0.0699
Br -1.0570 -1.8581 1.9762
H -0.3837 1.1755 -1.3722
H -0.3195 0.4836 1.6390
H 2.2582 0.3104 -1.0639
H 1.4534 -1.0160 0.7764
H -2.3956 0.4816 0.5833
H 0.4704 -1.4031 -0.6324
O 0.5002 1.0268 -1.7266

Frequencies (harmonic, cm-1): 79, 169, 202, 251, 317, 360, 426, 470, 620, 646, 847, 868, 916, 993, 1042, 1107, 1160, 1183, 1222, 1253, 1328, 1361, 1395, 1442, 1457, 1479, 1517, 1669, 2995, 3054, 3102, 3111, 3133, 3512, 3605, 3752
Zero-point energy: 311 kJ/mol
Entropy at 298.15 K (vibrations below 60 cm^-1 counted as 60): 358.0 J/(mol K)
Rotational constants (GHz): 6.251, 0.961, 0.867

**N[C@@H](Br)Cc1ccco1, C6H8BrNO**

17
C6H8BrNO
H -1.9282 -1.5928 0.6903
C -0.4626 -0.4141 -0.3860
C -1.6927 -0.7368 0.0835
C -2.5852 0.2874 -0.3703
O -0.5281 0.7498 -1.1037
H -2.0450 2.0642 -1.6105
Br 1.0688 -0.4595 2.5647
N 2.1054 0.9882 0.2775
H 0.7360 -2.0654 0.1029
C 0.8732 -1.0477 -0.2535
C 1.8316 -0.3258 0.6836
C -1.8284 1.1563 -1.0797
H -3.6422 0.3637 -0.1912
H 2.7175 1.4758 0.9125
H 1.3584 -1.0870 -1.2316
H 2.7512 -0.8868 0.8043
H 1.2703 1.5303 0.1071

Frequencies (harmonic, cm-1): 21, 66, 132, 208, 265, 314, 360, 405, 500, 553, 610, 639, 744, 770, 775, 827, 881, 898, 908, 936, 963, 1032, 1100, 1136, 1156, 1184, 1231, 1245, 1276, 1307, 1376, 1422, 1434, 1463, 1550, 1647, 1673, 3049, 3130, 3143, 3261, 3272, 3294, 3536, 3635
Zero-point energy: 355 kJ/mol
Entropy at 298.15 K (vibrations below 60 cm^-1 counted as 60): 396.3 J/(mol K)
Rotational constants (GHz): 2.101, 0.707, 0.611

**N[C@@H](C=O)CB(O)O, C3H8BNO3**

16
C3H8BNO3
H -0.9463 -1.9969 1.7535
H 1.4161 -0.7055 0.1571
H -0.2849 -1.1072 -1.7477
O 1.8883 2.1662 0.9044
O 0.4826 2.0138 -0.9772
C -0.7225 -0.4933 0.1319
H -1.8055 -0.6042 -1.5909
H -1.4734 0.1574 0.5911
H 2.0528 3.0339 0.5285
H -0.0911 1.3583 -1.4156
O -1.1411 -2.8514 -0.0571
C -0.9670 -1.8920 0.6537
H 0.7634 -0.1194 1.6666
C 0.6677 -0.0272 0.5835
B 1.0161 1.4545 0.1355
N -0.8553 -0.3870 -1.3173

Frequencies (harmonic, cm-1): 68, 80, 114, 194, 265, 304, 317, 344, 423, 465, 547, 625, 731, 785, 842, 846, 907, 962, 994, 1036, 1042, 1105, 1164, 1174, 1241, 1308, 1327, 1398, 1409, 1416, 1448, 1468, 1667, 1780, 2933, 3012, 3033, 3086, 3488, 3539, 3566, 3852
Zero-point energy: 337 kJ/mol
Entropy at 298.15 K (vibrations below 60 cm^-1 counted as 60): 385.7 J/(mol K)
Rotational constants (GHz): 4.720, 1.056, 0.899